**Calculated bond lengths and angles (gas phase, atoms numbered as in the SMILES, hydrogens last)**

COC[C@@](O)(OC)[S@@](C)=O:

bond    length (Å)
C1-O2   1.420
O2-C3   1.409
C3-C4   1.517
C4-O5   1.369
C4-O6   1.393
O6-C7   1.425
C4-S8   1.904
S8-C9   1.792
S8=O10  1.505
C1-H11  1.086
C1-H12  1.093
C1-H13  1.088
C3-H14  1.087
C3-H15  1.093
O5-H16  0.986
C7-H17  1.091
C7-H18  1.088
C7-H19  1.085
C9-H20  1.087
C9-H21  1.087
C9-H22  1.088

angle      value (degrees)
C1-O2-C3   114.2
O2-C3-C4   112.4
C3-C4-O5   110.9
C3-C4-O6   107.1
C3-C4-S8   112.3
O5-C4-O6   114.3
O5-C4-S8   104.5
O6-C4-S8   107.7
C4-O6-C7   116.1
C4-S8-C9   99.5
C4-S8-O10  100.0
C9-S8-O10  104.9

COC[C@@](O)(OC)[S@](C)=O:

bond    length (Å)
C1-O2   1.412
O2-C3   1.405
C3-C4   1.514
C4-O5   1.378
C4-O6   1.389
O6-C7   1.423
C4-S8   1.882
S8-C9   1.786
S8=O10  1.496
C1-H11  1.085
C1-H12  1.093
C1-H13  1.094
C3-H14  1.096
C3-H15  1.094
O5-H16  0.978
C7-H17  1.089
C7-H18  1.085
C7-H19  1.091
C9-H20  1.085
C9-H21  1.087
C9-H22  1.088

angle      value (degrees)
C1-O2-C3   111.4
O2-C3-C4   108.2
C3-C4-O5   108.1
C3-C4-O6   114.4
C3-C4-S8   109.5
O5-C4-O6   113.2
O5-C4-S8   103.8
O6-C4-S8   107.3
C4-O6-C7   114.2
C4-S8-C9   99.7
C4-S8-O10  101.5
C9-S8-O10  107.6

COC[C@@](O)(OC)[N+](=O)[O-]:

bond    length (Å)
C1-O2   1.412
O2-C3   1.400
C3-C4   1.514
C4-O5   1.365
C4-O6   1.359
O6-C7   1.428
C4-N8   1.581
N8=O9   1.223
N8-O10  1.211
C1-H11  1.085
C1-H12  1.093
C1-H13  1.093
C3-H14  1.093
C3-H15  1.094
O5-H16  0.969
C7-H17  1.084
C7-H18  1.086
C7-H19  1.091

angle      value (degrees)
C1-O2-C3   111.5
O2-C3-C4   107.4
C3-C4-O5   114.2
C3-C4-O6   107.7
C3-C4-N8   106.0
O5-C4-O6   113.5
O5-C4-N8   106.5
O6-C4-N8   108.7
C4-O6-C7   115.1
C4-N8-O9   117.2
C4-N8-O10  116.7
O9-N8-O10  126.1

COC[C@@H](O)OC:

bond    length (Å)
C1-O2   1.420
O2-C3   1.413
C3-C4   1.519
C4-O5   1.397
C4-O6   1.404
O6-C7   1.416
C1-H8   1.093
C1-H9   1.086
C1-H10  1.089
C3-H11  1.092
C3-H12  1.089
C4-H13  1.095
O5-H14  0.965
C7-H15  1.094
C7-H16  1.089
C7-H17  1.085

angle     value (degrees)
C1-O2-C3  113.6
O2-C3-C4  111.1
C3-C4-O5  110.2
C3-C4-O6  108.0
O5-C4-O6  112.4
C4-O6-C7  112.3

COCC[C@@](O)(CC(C)=O)OC:

bond     length (Å)
C1-O2    1.411
O2-C3    1.423
C3-C4    1.512
C4-C5    1.526
C5-O6    1.399
C5-C7    1.534
C7-C8    1.515
C8-C9    1.505
C8=O10   1.213
C5-O11   1.421
O11-C12  1.417
C1-H13   1.086
C1-H14   1.093
C1-H15   1.093
C3-H16   1.093
C3-H17   1.095
C4-H18   1.090
C4-H19   1.089
O6-H20   0.968
C7-H21   1.090
C7-H22   1.088
C9-H23   1.090
C9-H24   1.090
C9-H25   1.086
C12-H26  1.092
C12-H27  1.086
C12-H28  1.088

angle       value (degrees)
C1-O2-C3    111.7
O2-C3-C4    109.1
C3-C4-C5    113.3
C4-C5-O6    111.6
C4-C5-C7    111.8
C4-C5-O11   105.3
O6-C5-C7    105.3
O6-C5-O11   111.4
C7-C5-O11   111.5
C5-C7-C8    113.2
C7-C8-C9    118.1
C7-C8-O10   120.4
C9-C8-O10   121.5
C5-O11-C12  115.4

COCC[C@@](O)(Cc1ccccc1)OC:

bond     length (Å)
C1-O2    1.411
O2-C3    1.423
C3-C4    1.513
C4-C5    1.527
C5-O6    1.403
C5-C7    1.533
C7-C8    1.504
C8:C9    1.394
C9:C10   1.392
C10:C11  1.390
C11:C12  1.392
C12:C13  1.390
C5-O14   1.419
O14-C15  1.416
C13:C8   1.396
C1-H16   1.093
C1-H17   1.093
C1-H18   1.086
C3-H19   1.095
C3-H20   1.093
C4-H21   1.091
C4-H22   1.089
O6-H23   0.968
C7-H24   1.091
C7-H25   1.090
C9-H26   1.083
C10-H27  1.081
C11-H28  1.081
C12-H29  1.081
C13-H30  1.081
C15-H31  1.092
C15-H32  1.086
C15-H33  1.089

angle      value (degrees)
C1-O2-C3   111.7
O2-C3-C4   108.8
C3-C4-C5   113.5
C4-C5-O6   111.6
C4-C5-C7   112.2
C4-C5-O14  104.8
O6-C5-C7   106.7
O6-C5-O14  111.0
C7-C5-O14  110.5
C5-C7-C8   114.1
C7-C8-C9   120.4
C7-C8-C13  121.0
C9-C8-C13  118.6
C8-C9-C10  121.0